Conformers of O=C(CBr)C[C@H](O)CCl, calculated (gas phase, atoms numbered as in the SMILES, hydrogens last, from a machine-learned potential, ±0.1 kcal/mol):

| conformer | shape | ΔE (kcal/mol) |
| --- | --- | --- |
| 1 | O1-C2-C3-Br4 -105°; O1-C2-C5-C6 15°; C2-C5-C6-O7 -63°; C5-C6-O7-H15 61°; C5-C6-C8-Cl9 -64°; hydrogen bond O7-H···O1 2.06 Å | 0.00 |
| 2 | O1-C2-C3-Br4 -127°; O1-C2-C5-C6 -32°; C2-C5-C6-O7 66°; C5-C6-O7-H15 -52°; C5-C6-C8-Cl9 -56°; hydrogen bond O7-H···O1 2.06 Å | 0.06 |
| 3 | O1-C2-C3-Br4 112°; O1-C2-C5-C6 80°; C2-C5-C6-O7 55°; C5-C6-O7-H15 -175°; C5-C6-C8-Cl9 179° | 0.25 |
| 4 | O1-C2-C3-Br4 -106°; O1-C2-C5-C6 14°; C2-C5-C6-O7 -63°; C5-C6-O7-H15 60°; C5-C6-C8-Cl9 56°; hydrogen bond O7-H···O1 2.08 Å | 0.77 |
| 5 | O1-C2-C3-Br4 -105°; O1-C2-C5-C6 10°; C2-C5-C6-O7 -166°; C5-C6-O7-H15 -74°; C5-C6-C8-Cl9 65° | 0.82 |